# Geometry, calculated (isolated molecules, Å, at the energy minimum)

## c1ccc2c(Cc3cnco3)cccc2c1, C14H11NO

Rotational constants (GHz): 0.968, 0.381, 0.309

27
C14H11NO
C -0.8177 1.4727 -1.2980
C -1.6281 2.5661 -0.9036
H 0.5767 0.8223 1.7577
C -1.6303 3.0076 0.3933
H 2.4601 -1.5551 -0.2955
N -0.4549 -3.1519 2.3259
C -0.0246 1.3089 1.0031
C 0.7959 -0.6798 -2.0468
O 1.6666 -2.4993 2.1470
C 0.0045 0.8318 -0.3327
C 0.8261 -0.2624 -0.7386
C -0.8202 2.3688 1.3562
H -0.0294 -0.4031 -4.0237
C -0.0286 -0.0487 -3.0029
C 1.7196 -0.9666 0.2487
H -1.1704 -1.9619 0.6628
H -0.8316 2.7145 2.3801
C 0.9590 -1.8663 1.1567
H 1.4193 -1.5108 -2.3507
H -2.2536 3.8415 0.6834
H -2.2473 3.0469 -1.6495
H 2.2778 -0.2440 0.8483
H -1.4503 1.5028 -3.3610
C -0.8169 1.0082 -2.6365
C 0.7404 -3.2460 2.7928
H 1.0874 -3.8374 3.6207
C -0.3295 -2.2586 1.2626

## c1ccc2c(Cc3ncsn3)cccc2c1, C13H10N2S

Rotational constants (GHz): 0.856, 0.344, 0.275

26
C13H10N2S
H -2.2299 -1.6298 -1.1665
H 2.7267 -1.2260 2.2414
H -1.8621 0.2154 -2.4675
C 1.1840 -0.9001 0.8140
C -2.1371 -1.0451 0.8558
C 2.4031 -0.6439 1.3901
C -0.9014 0.3905 -2.0016
C 2.8288 1.1186 -0.1936
N -3.0031 0.0183 0.8516
H 3.4599 1.9025 -0.5917
H 1.7947 2.4369 -2.2872
C 1.1464 1.6545 -1.9153
C -0.0674 1.4144 -2.4994
C -1.4587 -1.4520 -0.4173
C -3.4511 0.1864 2.0660
C -0.5253 -0.3824 -0.9307
H -0.3952 2.0064 -3.3421
H -4.1533 0.9561 2.3459
C 0.7346 -0.1472 -0.3019
S -2.8069 -0.9494 3.1612
C 1.5749 0.8813 -0.8079
H 0.5546 -1.6748 1.2277
H 4.1952 0.5656 1.3445
C 3.2370 0.3744 0.8823
N -1.9143 -1.6809 1.9860
H -0.9340 -2.3896 -0.2438